Distorted molecules: calculated positions (Å), displacements from the relaxed shape (Å), forces (eV/Å, ±0.009) and work on the way back, half of force times distance (eV); atoms in the order of the SMILES, hydrogens last

**CC(=O)C[SiH2]F**

13
positions, displacements, forces, work
C 1.821 0.119 -0.186 -0.012 -0.066 0.044 -0.042 5.961 -1.440 0.228
C 0.556 0.790 0.361 -0.056 -0.029 -0.023 2.659 -0.478 0.955 0.079
O 0.451 1.969 0.543 -0.034 -0.050 0.061 -0.058 1.518 -0.480 0.052
C -0.433 -0.123 0.842 0.041 -0.001 -0.002 -3.382 0.454 0.216 0.070
Si -1.707 -0.445 -0.487 0.017 0.014 0.010 0.766 -1.975 -0.508 0.010
F -0.983 -1.290 -1.691 -0.006 -0.111 0.017 -0.473 0.880 0.790 0.041
H 2.371 -0.381 0.498 0.018 0.025 -0.027 1.346 -1.677 2.413 0.041
H 1.506 -0.487 -0.940 -0.032 0.009 0.088 -0.434 -1.893 -2.294 0.103
H 2.497 0.998 -0.589 0.001 0.045 0.026 -1.303 -1.876 0.555 0.036
H -1.068 0.385 1.623 -0.055 0.043 -0.049 0.733 -0.578 -0.480 0.021
H -0.071 -1.057 1.149 -0.010 0.020 -0.025 0.572 -1.233 0.581 0.022
H -2.268 0.762 -0.987 0.037 -0.029 0.017 -0.272 0.775 -0.405 0.020
H -2.728 -1.373 0.017 0.036 -0.002 0.017 -0.110 0.122 0.095 0.001

Sum of the work: 0.722 eV. Energy above the relaxed shape: 0.711 eV

**CO/C=C\[C@H]1C[C@H]1C=O**

19
positions, displacements, forces, work
C -0.329 -2.424 2.509 0.033 0.008 0.008 -1.636 -1.966 -0.399 0.036
O -0.517 -1.417 1.618 -0.028 -0.053 0.038 1.206 2.915 -3.191 0.155
C 0.567 -1.232 0.685 0.041 0.063 0.009 -1.687 -5.346 3.788 0.186
C 0.670 -0.297 -0.159 -0.019 -0.048 -0.024 0.942 2.612 -1.392 0.055
C -0.105 0.869 -0.030 0.073 -0.070 0.069 -2.100 4.064 -2.421 0.302
C 0.362 2.264 -0.506 0.019 -0.010 -0.002 -1.866 -1.739 0.143 0.009
C -0.719 1.564 -1.409 -0.054 -0.043 -0.008 5.263 -0.830 1.117 0.129
C -0.184 1.052 -2.699 0.028 -0.006 -0.008 -3.280 0.599 1.241 0.053
O 0.933 0.770 -2.916 -0.009 -0.040 0.050 3.607 -0.689 -0.475 0.014
H -1.233 -2.375 3.142 0.019 0.045 0.021 0.448 -0.633 -0.247 0.013
H 0.492 -2.209 3.110 -0.028 0.094 -0.020 1.710 -0.136 1.195 0.042
H -0.231 -3.403 1.937 0.067 -0.013 -0.043 -0.084 0.813 1.146 0.033
H 1.191 -2.120 0.643 0.000 0.032 0.000 0.110 0.083 0.113 -0.001
H 1.487 -0.269 -0.830 -0.012 0.014 0.018 0.588 -0.259 -0.583 0.011
H -0.916 0.901 0.668 0.013 -0.026 -0.009 0.031 -0.212 0.553 0.000
H 0.043 3.138 0.040 0.026 -0.007 -0.003 -0.174 -0.119 0.163 0.002
H 1.347 2.339 -0.895 -0.003 0.038 0.000 0.565 -0.159 -0.490 0.004
H -1.667 1.904 -1.385 0.018 -0.060 -0.002 -2.922 0.946 0.205 0.055
H -0.921 0.883 -3.476 0.089 0.021 -0.047 -0.718 0.057 -0.468 0.020

Sum of the work: 1.117 eV. Energy above the relaxed shape: 1.122 eV

**CC(=O)CCC(=S)OCC(C)(C)C**

31
positions, displacements, forces, work
C -0.345 -5.063 -0.425 -0.027 0.003 0.002 1.538 0.218 -1.046 0.021
C 0.444 -3.821 -0.172 -0.015 -0.017 0.005 0.442 1.373 0.506 0.014
O 0.781 -3.459 0.954 -0.010 -0.003 0.020 -0.339 -0.498 -1.389 0.011
C 0.823 -2.977 -1.436 -0.010 0.015 -0.033 0.946 -0.043 2.550 0.047
C 1.079 -1.511 -1.080 0.018 0.021 -0.003 -1.456 -0.267 -0.560 0.015
C -0.222 -0.773 -0.659 -0.034 0.011 0.031 0.871 -1.419 -1.396 0.044
S -1.745 -1.375 -0.827 -0.031 -0.017 -0.028 0.386 0.287 0.269 0.012
O 0.139 0.418 -0.283 -0.006 -0.009 -0.021 -0.590 0.948 0.744 0.010
C -0.920 1.314 0.136 -0.023 -0.008 -0.019 2.321 0.350 2.699 0.054
C -0.240 2.643 0.642 0.019 0.040 -0.025 -1.328 -2.093 1.250 0.070
C -1.408 3.508 1.074 -0.010 -0.020 -0.013 1.017 1.554 1.764 0.032
C 0.645 2.303 1.851 0.016 0.005 -0.020 0.083 1.363 -0.136 -0.005
C 0.545 3.273 -0.429 -0.016 0.010 0.009 0.322 -0.216 -0.812 0.007
H -1.311 -4.799 -0.744 0.014 -0.011 -0.001 -1.334 0.372 -0.313 0.011
H -0.356 -5.671 0.420 0.012 -0.008 -0.058 -0.215 -0.866 1.457 0.040
H 0.113 -5.627 -1.240 -0.018 0.012 -0.002 0.012 0.066 -0.085 0.000
H 0.080 -3.097 -2.169 0.012 0.016 0.000 -0.883 -0.101 -1.020 0.006
H 1.756 -3.422 -1.764 0.000 0.007 0.032 0.208 -0.125 -0.353 0.006
H 1.491 -1.001 -1.973 -0.006 0.007 -0.043 -0.186 -0.023 0.611 0.013
H 1.740 -1.397 -0.236 -0.022 0.040 0.011 0.428 -0.131 0.092 0.007
H -1.513 1.478 -0.679 0.039 -0.034 0.018 -1.747 0.512 -2.136 0.062
H -1.499 0.829 0.944 -0.014 -0.002 0.011 0.293 0.231 -0.416 0.005
H -2.014 3.077 1.885 -0.011 0.001 0.010 0.238 -0.068 -0.329 0.003
H -2.025 3.733 0.251 0.026 -0.023 0.007 -0.946 0.222 -1.043 0.019
H -1.037 4.516 1.468 -0.040 0.048 0.001 -0.356 -1.288 -0.482 0.024
H 1.067 3.256 2.280 0.006 0.035 0.017 -0.190 -0.978 -0.458 0.022
H 1.428 1.608 1.587 -0.016 -0.021 -0.011 0.360 0.022 -0.099 0.003
H 0.059 1.846 2.620 0.006 0.019 -0.049 -0.421 -0.288 0.538 0.017
H 0.988 4.173 -0.080 -0.009 -0.022 -0.005 0.464 0.889 0.289 0.013
H -0.071 3.508 -1.279 -0.006 0.011 0.021 -0.273 0.135 -0.481 0.003
H 1.329 2.604 -0.746 -0.041 -0.009 0.022 0.335 -0.136 -0.218 0.009

Sum of the work: 0.594 eV. Energy above the relaxed shape: 0.592 eV